Reaction enthalpies from bond strengths, calculated (gas phase, 298.15 K, bond dissociation enthalpies in kJ/mol, machine-learned potential, ±3 kJ/mol):

COC(COC(F)(F)F)=NCP(C)C + methane, C → CCP(C)C + COC(=N)COC(F)(F)F: ΔH -20.9 kJ/mol
  broken: C-N in COC(COC(F)(F)F)=NCP(C)C 320.0, C-H in methane, C 438.0
  formed: C-C in CCP(C)C 352.0, N-H in COC(=N)COC(F)(F)F 426.9

COC(C[Si](C)(C)C)=NCNC(C)=O + chlorine, ClCl → hydrogen chloride, Cl + COC(C[Si](C)(C)C)=NCNC(=O)CCl: ΔH -111.4 kJ/mol
  broken: H-C in COC(C[Si](C)(C)C)=NCNC(C)=O 411.7, Cl-Cl in chlorine, ClCl 242.0
  formed: H-Cl in hydrogen chloride, Cl 431.1, C-Cl in COC(C[Si](C)(C)C)=NCNC(=O)CCl 334.0